Computed reaction enthalpies from bond strengths (isolated molecules, 298.15 K, bond dissociation enthalpies in kcal/mol, ±0.4 kcal/mol)

CN=CCF + bromine, BrBr → hydrogen bromide, Br + FCC=NCBr
Broken: H-C in CN=CCF 88.8, Br-Br in bromine, BrBr 46.0
Formed: H-Br in hydrogen bromide, Br 87.2, C-Br in FCC=NCBr 57.0
ΔH = 134.8 - 144.2 = -9.4 kcal/mol

CN=CCN + methane, C → CN=CC(C)N + hydrogen, [H][H]
Broken: C-H in CN=CCN 76.0, C-H in methane, C 104.7
Formed: C-C in CN=CC(C)N 66.7, H-H in hydrogen, [H][H] 104.1
ΔH = 180.7 - 170.8 = 9.9 kcal/mol

CN=CCOC + hydrogen peroxide, OO → CN=CCO + methyl hydroperoxide, COO
Broken: C-O in CN=CCOC 72.8, O-O in hydrogen peroxide, OO 50.1
Formed: C-O in CN=CCO 85.0, O-O in methyl hydroperoxide, COO 44.1
ΔH = 122.9 - 129.1 = -6.2 kcal/mol

CN=CS(C)=O + chloromethane, CCl → methane, C + CN=CS(=O)CCl
Broken: H-C in CN=CS(C)=O 101.6, C-Cl in chloromethane, CCl 83.6
Formed: H-C in methane, C 104.7, C-Cl in CN=CS(=O)CCl 80.7
ΔH = 185.2 - 185.4 = -0.2 kcal/mol

CN=CSC + methane, C → dimethyl sulfide, CSC + C=NC
Broken: S-C in CN=CSC 77.0, C-H in methane, C 104.7
Formed: S-C in dimethyl sulfide, CSC 72.8, C-H in C=NC 96.9
ΔH = 181.7 - 169.7 = 12.0 kcal/mol

CN=C[Si](C)(C)C + methane, C → CN=C(C)[Si](C)(C)C + hydrogen, [H][H]
Broken: C-H in CN=C[Si](C)(C)C 88.4, C-H in methane, C 104.7
Formed: C-C in CN=C(C)[Si](C)(C)C 78.6, H-H in hydrogen, [H][H] 104.1
ΔH = 193.1 - 182.7 = 10.4 kcal/mol